# Calculated geometry and vibrations (isolated molecules, Å, at the energy minimum)

## C=C[C@@H](C[C@H](C=C)P(C)C)[C@@H]1CO1, C11H19OP

Frequencies (harmonic, cm-1): 28, 34, 51, 79, 82, 101, 125, 162, 194, 203, 224, 232, 237, 259, 281, 294, 330, 372, 397, 473, 510, 601, 607, 685, 704, 732, 742, 761, 823, 851, 876, 909, 920, 928, 939, 949, 960, 968, 973, 1026, 1033, 1049, 1058, 1098, 1110, 1136, 1161, 1177, 1196, 1201, 1266, 1276, 1292, 1313, 1314, 1324, 1325, 1329, 1366, 1380, 1436, 1458, 1464, 1466, 1470, 1478, 1482, 1492, 1534, 1680, 1692, 3023, 3028, 3030, 3031, 3044, 3071, 3115, 3118, 3120, 3121, 3121, 3129, 3136, 3138, 3144, 3150, 3211, 3232, 3233
Zero-point energy: 172.8 kcal/mol
Entropy at 298.15 K (vibrations below 60 cm^-1 counted as 60): 535.4 J/(mol K)
Rotational constants (GHz): 0.971, 0.411, 0.379

32
C11H19OP
C -3.578 -0.629 1.485
C -2.845 0.303 0.879
C -1.347 0.330 0.886
C -0.840 0.072 -0.543
C 0.681 0.122 -0.752
C 1.004 -0.166 -2.182
C 1.817 0.566 -2.944
P 1.575 -0.989 0.459
C 3.312 -0.714 -0.057
C 1.290 -2.645 -0.288
C -0.791 1.635 1.408
C -1.580 2.605 2.160
O -1.275 2.826 0.776
H -4.657 -0.625 1.425
H -3.114 -1.424 2.056
H -3.333 1.088 0.309
H -0.982 -0.459 1.548
H -1.215 -0.903 -0.866
H -1.295 0.814 -1.203
H 1.044 1.127 -0.515
H 0.530 -1.044 -2.611
H 2.299 1.454 -2.557
H 2.014 0.301 -3.973
H 3.949 -1.408 0.491
H 3.458 -0.856 -1.127
H 3.614 0.298 0.213
H 1.809 -3.388 0.316
H 1.653 -2.712 -1.314
H 0.227 -2.887 -0.267
H 0.281 1.638 1.574
H -2.621 2.392 2.368
H -1.082 3.278 2.846

## C=C[C@@H](C[C@H](C=C)P(C)C)[C@H]1CO1, C11H19OP

Frequencies (harmonic, cm-1): 28, 45, 60, 69, 84, 105, 116, 173, 181, 205, 208, 230, 253, 265, 291, 314, 338, 370, 412, 465, 499, 554, 618, 677, 688, 728, 776, 822, 844, 853, 868, 886, 902, 916, 933, 942, 967, 968, 990, 1022, 1028, 1036, 1074, 1102, 1120, 1147, 1161, 1167, 1189, 1204, 1246, 1276, 1289, 1311, 1316, 1326, 1328, 1335, 1369, 1388, 1451, 1454, 1466, 1467, 1469, 1481, 1483, 1501, 1534, 1677, 1691, 3019, 3020, 3026, 3029, 3062, 3079, 3110, 3114, 3115, 3117, 3121, 3125, 3129, 3142, 3143, 3153, 3207, 3234, 3235
Zero-point energy: 172.9 kcal/mol
Entropy at 298.15 K (vibrations below 60 cm^-1 counted as 60): 535.7 J/(mol K)
Rotational constants (GHz): 1.075, 0.390, 0.352

32
C11H19OP
C 2.915 1.495 0.794
C 2.559 0.358 0.199
C 1.445 -0.528 0.669
C 0.354 -0.680 -0.400
C -0.379 0.623 -0.717
C -1.192 1.175 0.412
C -1.672 0.491 1.454
P -1.366 0.378 -2.289
C -2.701 -0.736 -1.703
C -2.314 1.951 -2.366
C 1.974 -1.892 1.028
C 2.272 -2.260 2.408
O 1.075 -2.721 1.768
H 3.723 2.103 0.414
H 2.399 1.846 1.679
H 3.089 0.035 -0.693
H 1.004 -0.096 1.569
H -0.352 -1.443 -0.065
H 0.811 -1.061 -1.319
H 0.365 1.374 -1.001
H -1.432 2.230 0.341
H -1.467 -0.561 1.600
H -2.281 0.982 2.199
H -3.156 -0.381 -0.778
H -2.311 -1.741 -1.549
H -3.464 -0.792 -2.480
H -2.931 1.938 -3.264
H -1.624 2.791 -2.449
H -2.958 2.099 -1.500
H 2.499 -2.419 0.236
H 3.000 -3.033 2.617
H 2.115 -1.526 3.188

## C=C[C@H](C[C@H](C=C)P(C)C)[C@H]1CO1, C11H19OP

Frequencies (harmonic, cm-1): 26, 39, 55, 74, 81, 101, 117, 174, 189, 198, 218, 232, 239, 264, 278, 291, 326, 349, 388, 463, 510, 608, 627, 692, 706, 727, 758, 802, 829, 849, 878, 893, 912, 928, 930, 939, 961, 966, 970, 1025, 1032, 1048, 1057, 1095, 1104, 1137, 1165, 1184, 1190, 1203, 1246, 1278, 1293, 1314, 1314, 1320, 1329, 1333, 1367, 1377, 1436, 1458, 1465, 1467, 1468, 1475, 1484, 1488, 1534, 1683, 1693, 3019, 3022, 3024, 3034, 3039, 3087, 3110, 3111, 3116, 3130, 3131, 3132, 3134, 3139, 3140, 3149, 3211, 3232, 3233
Zero-point energy: 172.8 kcal/mol
Entropy at 298.15 K (vibrations below 60 cm^-1 counted as 60): 537.0 J/(mol K)
Rotational constants (GHz): 0.994, 0.388, 0.376

32
C11H19OP
C 3.161 -1.538 1.980
C 2.580 -0.514 1.358
C 1.100 -0.366 1.179
C 0.764 -0.446 -0.321
C -0.728 -0.320 -0.649
C -1.528 -1.388 0.024
C -2.613 -1.176 0.769
P -0.974 -0.446 -2.494
C -0.158 1.119 -3.012
C -2.718 0.121 -2.587
C 0.569 0.928 1.752
C 1.329 1.790 2.653
O 1.182 2.128 1.266
H 4.236 -1.615 2.055
H 2.573 -2.329 2.427
H 3.192 0.265 0.914
H 0.596 -1.182 1.704
H 1.137 -1.397 -0.709
H 1.318 0.347 -0.827
H -1.099 0.663 -0.341
H -1.184 -2.407 -0.135
H -2.985 -0.174 0.945
H -3.157 -1.995 1.217
H -0.448 1.958 -2.376
H 0.925 1.015 -2.994
H -0.454 1.336 -4.039
H -2.998 0.242 -3.633
H -3.372 -0.626 -2.142
H -2.861 1.072 -2.070
H -0.513 0.991 1.808
H 0.801 2.444 3.335
H 2.329 1.498 2.945

## C1CN[C@@H]2[C@@H](C1)CCCN[C@H]1CC[C@@H]21, C12H22N2

Frequencies (harmonic, cm-1): 72, 83, 120, 170, 206, 230, 267, 284, 302, 341, 358, 379, 429, 445, 466, 482, 526, 574, 576, 651, 743, 754, 786, 800, 856, 867, 891, 904, 915, 923, 944, 960, 984, 994, 1009, 1022, 1045, 1073, 1075, 1103, 1112, 1121, 1127, 1163, 1170, 1180, 1194, 1205, 1206, 1226, 1254, 1258, 1262, 1274, 1278, 1286, 1295, 1303, 1318, 1319, 1332, 1367, 1375, 1381, 1387, 1390, 1395, 1399, 1405, 1418, 1477, 1479, 1483, 1486, 1493, 1497, 1503, 1507, 1510, 1513, 2922, 2927, 2941, 2950, 2998, 3007, 3027, 3036, 3043, 3057, 3058, 3062, 3063, 3072, 3074, 3076, 3086, 3087, 3110, 3126, 3524, 3573
Zero-point energy: 209.8 kcal/mol
Entropy at 298.15 K (vibrations below 60 cm^-1 counted as 60): 449.4 J/(mol K)
Rotational constants (GHz): 1.004, 0.607, 0.416

36
C12H22N2
C 1.601 2.972 -0.402
C 2.045 1.915 -1.391
N 1.968 0.614 -0.745
C 0.601 0.204 -0.402
C 0.083 1.211 0.646
C 0.204 2.636 0.091
C -1.356 1.029 1.131
C -1.646 -0.220 1.972
C -2.487 -1.239 1.218
N -1.901 -1.505 -0.086
C -0.600 -2.124 -0.007
C -0.072 -2.718 -1.315
C 1.334 -2.240 -0.915
C 0.687 -1.240 0.092
H 2.300 2.982 0.437
H 1.618 3.960 -0.866
H 1.406 1.971 -2.288
H 3.076 2.081 -1.705
H 2.384 -0.082 -1.344
H -0.068 0.254 -1.278
H 0.757 1.123 1.507
H -0.109 3.344 0.861
H -0.505 2.742 -0.738
H -1.597 1.916 1.720
H -2.022 1.041 0.264
H -2.179 0.050 2.885
H -0.711 -0.682 2.295
H -3.489 -0.835 1.060
H -2.586 -2.152 1.823
H -2.514 -2.100 -0.628
H -0.553 -2.878 0.793
H -0.229 -3.781 -1.490
H -0.457 -2.149 -2.161
H 1.960 -1.852 -1.716
H 1.894 -3.013 -0.392
H 1.165 -1.234 1.072